Relaxed molecules: computed positions (Å); atoms in no particular order

atom x y z
H1 -2.75 2.48 0.46
H2 5.32 -1.35 1.28
H3 -2.43 0.72 -1.67
H4 1.28 -0.67 -1.49
H5 3.35 -1.61 -2.49
O6 -2.29 1.60 -1.29
H7 -0.04 0.75 -0.76
C8 -2.53 1.47 0.09
C9 2.13 -0.47 0.48
O10 -3.89 -0.47 -0.60
H11 -3.94 0.33 1.36
C12 -3.75 0.60 0.33
O13 0.84 0.10 2.36
C14 0.91 0.08 1.15
F15 5.53 -2.02 -1.19
C16 -1.36 0.93 0.85
H17 -4.82 1.22 -1.49
C18 -0.19 0.60 0.30
C19 4.43 -1.19 0.70
C20 4.42 -1.52 -0.65
H21 3.23 -0.42 2.31
C22 3.27 -0.67 1.26
C23 -4.86 0.59 -0.62
H24 -5.85 0.29 -0.28
C25 3.31 -1.34 -1.45
H26 -1.49 0.79 1.92
C27 2.16 -0.80 -0.88

Bonds of each atom but hydrogen, with their lengths:
O6: H3 0.97, C8 1.41
C8: H1 1.10, O6 1.41, C12 1.52, C16 1.50
C9: C14 1.50, C22 1.40, C27 1.40
O10: C12 1.42, C23 1.44
C12: C8 1.52, O10 1.42, H11 1.08, C23 1.46
O13: C14 1.21
C14: C9 1.50, O13 1.21, C18 1.48
F15: C20 1.33
C16: C8 1.50, C18 1.33, H26 1.09
C18: H7 1.08, C14 1.48, C16 1.33
C19: H2 1.07, C20 1.39, C22 1.39
C20: F15 1.33, C19 1.39, C25 1.38
C22: C9 1.40, C19 1.39, H21 1.08
C23: O10 1.44, C12 1.46, H17 1.07, H24 1.09
C25: H5 1.08, C20 1.38, C27 1.39
C27: H4 1.08, C9 1.40, C25 1.39

Double bonds: O13=C14, C16=C18
Aromatic bonds: C9:C22, C9:C27, C19:C20, C19:C22, C20:C25, C25:C27

SMILES: O=C(/C=C/[C@@H](O)[C@H]1CO1)c1ccc(F)cc1

Atoms in the order of the SMILES: O13, C14, C18, C16, C8, O6, C12, C23, O10, C9, C27, C25, C20, F15, C19, C22

atom x y z
C1 0.75 -0.75 1.35
N2 -0.70 1.14 -0.99
H3 -1.33 -0.28 1.23
H4 -0.51 1.76 1.05
C5 0.12 -1.74 -2.71
H6 0.77 -1.31 2.28
H7 1.88 0.43 0.02
H8 0.38 -2.40 -3.50
C9 -0.17 -0.96 -1.84
H10 -0.89 -1.80 0.48
H11 -2.09 2.02 0.29
H12 -0.73 3.04 -0.16
C13 -1.02 2.02 0.12
C14 1.85 -0.13 0.94
C15 -0.51 -0.10 -0.74
H16 2.76 -0.17 1.53
C17 -0.57 -0.77 0.62

Bonds of each atom but hydrogen, with their lengths:
C1: H6 1.09, C14 1.33, C17 1.51
N2: C13 1.45, C15 1.28
C5: H8 1.06, C9 1.20
C9: C5 1.20, C15 1.44
C13: N2 1.45, H4 1.09, H11 1.08, H12 1.10
C14: C1 1.33, H7 1.08, H16 1.09
C15: N2 1.28, C9 1.44, C17 1.52
C17: C1 1.51, H3 1.09, H10 1.09, C15 1.52

Double bonds: C1=C14, N2=C15
Triple bond: C5#C9

SMILES: C#C/C(CC=C)=N/C

Atoms in the order of the SMILES: C5, C9, C15, C17, C1, C14, N2, C13

atom x y z
C1 0.00 1.39 -0.64
C2 0.23 0.45 0.35
H3 -0.70 -2.67 1.21
F4 0.29 4.73 0.21
F5 -1.47 3.73 -0.53
O6 1.61 -3.49 2.01
H7 -0.80 1.83 -2.57
O8 0.50 2.69 -0.46
H9 0.76 0.74 1.25
O10 2.18 -2.40 0.13
C11 -0.33 3.56 0.14
C12 -0.20 -0.86 0.16
H13 2.46 -3.89 1.83
H14 0.06 -1.47 2.21
C15 -0.86 -1.19 -1.02
C16 1.39 -2.59 1.02
F17 -0.66 3.19 1.37
C18 0.07 -1.90 1.21
C19 -1.08 -0.23 -2.00
C20 -0.64 1.07 -1.82
H21 -1.59 -0.51 -2.91
H22 -1.20 -2.21 -1.17

Bonds of each atom but hydrogen, with their lengths:
C1: C2 1.38, O8 1.40, C20 1.38
C2: C1 1.38, H9 1.08, C12 1.39
F4: C11 1.33
F5: C11 1.33
O6: H13 0.96, C16 1.36
O8: C1 1.40, C11 1.34
O10: C16 1.21
C11: F4 1.33, F5 1.33, O8 1.34, F17 1.33
C12: C2 1.39, C15 1.39, C18 1.50
C15: C12 1.39, C19 1.39, H22 1.09
C16: O6 1.36, O10 1.21, C18 1.50
F17: C11 1.33
C18: H3 1.09, C12 1.50, H14 1.09, C16 1.50
C19: C15 1.39, C20 1.38, H21 1.08
C20: C1 1.38, H7 1.08, C19 1.38

Double bond: O10=C16
Aromatic bonds: C1:C2, C1:C20, C2:C12, C12:C15, C15:C19, C19:C20

SMILES: O=C(O)Cc1cccc(OC(F)(F)F)c1

Atoms in the order of the SMILES: O10, C16, O6, C18, C12, C15, C19, C20, C1, O8, C11, F17, F5, F4, C2

atom x y z
C1 -1.12 -1.16 0.07
S2 1.95 0.72 2.91
H3 3.02 0.50 -0.72
O4 3.05 -0.86 0.91
C5 -1.03 0.87 -1.20
H6 -3.76 0.63 -0.80
H7 3.89 0.96 1.56
C8 2.94 0.44 1.47
H9 0.90 1.80 -1.35
C10 0.33 0.97 -0.95
C11 0.24 -1.06 0.34
H12 -3.41 -0.55 -2.05
C13 0.98 0.01 -0.17
H14 -1.68 -1.99 0.47
C15 -1.78 -0.20 -0.70
H16 0.78 0.36 2.36
H17 0.74 -1.81 0.93
C18 2.42 0.16 0.12
H19 -1.51 1.62 -1.81
H20 -3.71 -1.09 -0.39
C21 -3.25 -0.31 -1.00

Bonds of each atom but hydrogen, with their lengths:
C1: C11 1.39, H14 1.08, C15 1.40
S2: C8 1.77, H16 1.34
O4: C8 1.42, C18 1.44
C5: C10 1.39, C15 1.40, H19 1.08
C8: S2 1.77, O4 1.42, H7 1.09, C18 1.47
C10: C5 1.39, H9 1.08, C13 1.40
C11: C1 1.39, C13 1.40, H17 1.08
C13: C10 1.40, C11 1.40, C18 1.48
C15: C1 1.40, C5 1.40, C21 1.50
C18: H3 1.09, O4 1.44, C8 1.47, C13 1.48
C21: H6 1.09, H12 1.09, C15 1.50, H20 1.09

Aromatic bonds: C1:C11, C1:C15, C5:C10, C5:C15, C10:C13, C11:C13

SMILES: Cc1ccc([C@@H]2O[C@@H]2S)cc1

Atoms in the order of the SMILES: C21, C15, C1, C11, C13, C18, O4, C8, S2, C10, C5

atom x y z
H1 -0.46 -1.23 -1.14
H2 0.50 1.06 -1.02
H3 -2.10 -0.57 -1.03
H4 0.31 -0.19 2.48
C5 -0.54 0.90 -0.70
H6 -1.10 -0.23 -2.44
H7 -1.12 1.77 -1.00
C8 -0.55 0.81 0.80
H9 -0.39 -1.25 1.27
H10 3.57 -0.90 -0.12
C11 -1.08 -0.36 -1.36
C12 2.61 -0.74 0.31
S13 -1.37 1.84 1.74
C14 1.53 -0.57 0.81
C15 0.21 -0.35 1.41

Bonds of each atom but hydrogen, with their lengths:
C5: H2 1.10, H7 1.09, C8 1.50, C11 1.52
C8: C5 1.50, S13 1.62, C15 1.52
C11: H1 1.09, H3 1.09, C5 1.52, H6 1.09
C12: H10 1.06, C14 1.20
S13: C8 1.62
C14: C12 1.20, C15 1.47
C15: H4 1.09, C8 1.52, H9 1.09, C14 1.47

Double bond: C8=S13
Triple bond: C12#C14

SMILES: C#CCC(=S)CC

Atoms in the order of the SMILES: C12, C14, C15, C8, S13, C5, C11

atom x y z
C1 1.14 -0.18 -1.67
C2 0.44 1.84 0.10
F3 2.26 3.80 0.67
H4 -2.34 -2.87 -0.71
H5 1.41 -0.96 -2.37
C6 -2.50 -2.55 1.91
C7 -0.08 -0.26 -0.99
C8 -0.97 -1.39 -1.25
H9 -1.38 0.76 0.38
C10 2.01 0.88 -1.46
H11 2.96 0.92 -1.98
F12 2.61 3.84 -1.46
C13 2.60 3.04 -0.38
C14 -1.70 -2.08 -0.35
C15 -1.67 -1.89 1.08
C16 -2.44 -2.39 3.33
N17 -2.40 -2.26 4.48
H18 -1.03 -1.72 -2.29
H19 -3.24 -3.24 1.54
C20 -0.42 0.77 -0.11
H21 0.17 2.63 0.78
H22 -0.94 -1.21 1.51
C23 1.66 1.88 -0.56
F24 3.86 2.63 -0.19

Bonds of each atom but hydrogen, with their lengths:
C1: H5 1.08, C7 1.40, C10 1.39
C2: C20 1.39, H21 1.08, C23 1.39
F3: C13 1.34
C6: C15 1.35, C16 1.43, H19 1.08
C7: C1 1.40, C8 1.46, C20 1.40
C8: C7 1.46, C14 1.35, H18 1.09
C10: C1 1.39, H11 1.08, C23 1.39
F12: C13 1.34
C13: F3 1.34, F12 1.34, C23 1.50, F24 1.34
C14: H4 1.08, C8 1.35, C15 1.44
C15: C6 1.35, C14 1.44, H22 1.09
C16: C6 1.43, N17 1.16
N17: C16 1.16
C20: C2 1.39, C7 1.40, H9 1.08
C23: C2 1.39, C10 1.39, C13 1.50
F24: C13 1.34

Double bonds: C6=C15, C8=C14
Triple bond: C16#N17
Aromatic bonds: C1:C7, C1:C10, C2:C20, C2:C23, C7:C20, C10:C23

SMILES: N#C/C=C/C=C\c1ccc(C(F)(F)F)cc1

Atoms in the order of the SMILES: N17, C16, C6, C15, C14, C8, C7, C1, C10, C23, C13, F12, F3, F24, C2, C20